Calculated geometry (gas phase, Å, at the energy minimum)

34
C10H20N2O2
H 2.606 0.338 3.321
C 1.206 -1.011 0.614
H 2.082 0.228 -1.643
N -1.256 0.701 -1.429
H 0.420 2.152 2.858
H 1.151 1.732 -1.469
N 0.190 -0.310 0.060
C -2.440 -0.076 -1.081
H 1.122 0.824 -2.996
C 0.577 1.134 3.205
C 1.276 -0.933 2.132
H 1.925 -1.745 2.447
C 1.159 0.737 -1.912
C -0.095 -1.416 -2.120
C -1.487 1.376 -2.695
H -0.699 2.092 -2.907
H 0.641 1.136 4.296
H -2.737 -0.778 -1.871
H -2.424 1.925 -2.617
O 2.033 -1.647 -0.024
H -0.345 0.295 0.669
H -0.405 -1.241 -3.151
H 2.206 1.011 1.746
C 1.809 0.448 2.589
H -0.811 -2.085 -1.647
H -1.576 0.685 -3.545
C -0.010 -0.083 -1.376
H 0.008 -1.339 3.842
H 0.876 -1.902 -2.119
H -0.825 -1.594 2.290
H -2.269 -0.640 -0.167
O -0.550 0.362 2.800
C -0.092 -0.984 2.811
H -3.267 0.610 -0.909

Structure: CN(C)C(C)(C)NC(=O)[C@H]1CCOC1

25
C8H14O3
C -0.771 -1.543 -2.285
C -1.989 -1.290 -2.761
H -2.746 -2.059 -2.812
H -0.507 -2.540 -1.949
O 1.891 0.499 -0.781
C 0.668 -0.215 -0.721
H -0.006 0.412 -2.652
O 1.455 -1.045 -2.835
C 0.316 -0.525 -2.177
H -1.397 0.260 -0.443
H -2.253 -0.305 -3.123
H 2.202 -0.533 -2.507
C 0.392 1.000 3.794
C -0.524 0.391 1.484
H -0.425 1.682 4.032
C 0.602 0.973 2.305
O 1.627 1.400 1.809
H 0.823 -1.172 -0.203
H -0.577 -0.674 1.735
H 2.023 0.920 0.080
H -0.309 1.630 -0.274
H 1.298 1.328 4.292
H -1.455 0.819 1.866
C -0.439 0.574 -0.027
H 0.101 0.013 4.151

Structure: C=C[C@H](O)[C@@H](O)CCC(C)=O

30
C9H13N6OP
O 0.809 -1.668 -1.540
H -4.455 0.622 1.844
H -2.718 1.325 3.569
H -4.566 -0.955 1.030
C 3.375 -0.210 -1.999
P -2.601 -0.851 2.457
N -1.421 2.178 0.139
C 0.913 -0.264 -1.533
N 5.095 -0.290 -3.102
H -1.389 0.326 4.200
H 2.322 1.278 -0.943
C 2.296 0.195 -1.055
H -5.003 -0.822 2.734
H -0.565 -1.549 0.433
N -2.022 1.425 1.059
H -3.048 -0.028 4.683
C -0.147 0.278 -0.615
H 1.508 -2.004 -2.115
C -0.519 1.622 -0.664
N 3.330 -1.338 -2.751
H 0.739 0.138 -2.539
H -0.081 2.298 -1.389
C -0.781 -0.495 0.334
H 2.477 -0.246 -0.073
H 5.994 -0.065 -3.495
C -4.325 -0.452 1.965
C -1.720 0.127 1.162
N 4.436 -1.371 -3.450
C -2.424 0.318 3.860
N 4.490 0.477 -2.208

Structure: CP(C)c1cc([C@H](O)Cc2nn[nH]n2)cnn1

31
C11H18O2
H 2.655 1.375 3.184
H -0.190 -0.920 0.296
H -2.292 0.655 -4.600
C 0.377 -0.153 3.032
C -1.696 1.184 -2.543
C -2.681 0.786 -3.596
H -4.389 0.660 -2.369
C 1.961 -1.794 1.991
H -0.473 -0.605 2.523
H 2.872 -1.925 1.407
H 0.933 1.249 -1.524
C 1.515 0.396 0.891
H 1.145 -2.288 1.467
C 1.677 -0.308 2.235
C 0.446 -0.106 -0.018
O 2.227 1.328 0.569
H -0.241 -0.279 -3.135
H -1.096 2.030 -2.882
C 0.279 0.437 -1.225
O -1.478 -1.082 -1.691
C -0.757 0.016 -2.210
H 0.487 -0.642 4.001
H 3.764 0.227 2.452
H -2.253 -1.205 -2.249
H 2.945 -0.187 3.966
C 2.831 0.316 3.006
C -3.970 0.536 -3.359
H 2.097 -2.297 2.949
H -4.636 0.220 -4.148
H -2.213 1.477 -1.627
H 0.153 0.899 3.207

Structure: C=CC[C@H](O)/C=C/C(=O)C(C)(C)C

25
C12H12S
C -3.453 2.993 0.703
C 2.260 -2.509 -0.585
H 1.756 -3.451 -0.803
C 1.585 -0.417 0.650
H -4.334 3.449 0.278
H 2.591 -0.355 1.045
H 2.936 -2.695 0.251
S -1.523 2.450 2.279
H 3.800 -2.821 -2.086
C 1.241 -1.479 -0.185
H -2.958 1.538 -0.887
C 3.067 -2.066 -1.805
C 0.663 0.568 0.976
H 3.596 -1.136 -1.598
H 2.410 -1.892 -2.657
C -1.627 1.550 0.812
H 0.962 1.393 1.610
H -3.270 4.121 2.584
H -0.359 -2.353 -1.314
C -0.643 0.515 0.482
C -2.714 1.955 0.079
C -0.995 -0.556 -0.344
H -2.009 -0.636 -0.712
C -0.064 -1.530 -0.675
C -2.919 3.365 1.903

Structure: CCc1ccc(-c2cccs2)cc1

29
C9H13N3O4
C -1.657 2.294 -2.110
H 3.011 -1.641 0.602
N -0.626 -2.176 -1.123
H 1.019 1.158 2.084
H -1.523 -2.506 -1.448
C 2.184 -1.987 1.219
O -1.134 0.090 -1.550
C 0.698 -0.508 -0.054
H 2.569 -2.248 2.205
H 0.361 -1.647 3.211
C -0.707 -0.884 -0.554
C 1.754 0.359 1.992
H -0.785 -0.614 2.365
H 2.582 0.719 1.386
N -2.249 3.092 -4.070
C -0.026 -1.384 2.227
C -1.259 1.321 -1.073
O -1.083 1.646 0.076
C 1.126 -0.886 1.360
H -1.440 -0.864 0.246
O -1.892 1.909 -3.363
O 1.460 0.015 -0.832
H -0.491 -2.275 1.804
H 0.036 -2.195 -1.887
H -1.751 4.290 -1.177
H 2.125 0.111 2.987
C -1.848 3.631 -2.017
N -2.213 4.060 -3.270
H 1.758 -2.883 0.767

Structure: CC(C)(C)C(=O)[C@H](N)OC(=O)c1cnno1